Relaxed molecules: calculated positions (Å); atoms in the order of the SMILES, hydrogens last

Positions:
C1 -3.036 -0.507 2.735
C2 -2.860 0.182 1.610
C3 -1.771 -0.109 0.637
O4 -1.040 1.094 0.427
C5 -0.023 1.017 -0.460
C6 0.383 -0.043 -1.164
C7 1.534 0.061 -2.113
O8 2.636 -0.754 -1.748
C9 3.293 -0.285 -0.592
H10 -3.851 -0.288 3.407
H11 -2.366 -1.311 3.009
H12 -3.530 0.992 1.351
H13 -2.180 -0.446 -0.320
H14 -1.105 -0.888 1.020
H15 0.469 1.977 -0.556
H16 -0.090 -1.010 -1.067
H17 1.854 1.107 -2.196
H18 1.248 -0.284 -3.105
H19 2.636 -0.294 0.281
H20 3.662 0.736 -0.740
H21 4.136 -0.947 -0.414

SMILES: C=CCO/C=C/COC

---

Positions:
C1 3.206 -1.859 -1.768
C2 1.903 -1.297 -1.258
O3 1.319 -1.774 -0.299
N4 1.419 -0.223 -1.932
C5 0.166 0.381 -1.556
C6 -0.352 1.188 -2.722
O7 0.266 1.361 -3.745
C8 0.333 1.316 -0.382
C9 -0.208 1.278 0.840
C10 -1.164 0.343 1.538
C11 -2.234 1.211 2.212
C12 -0.359 -0.392 2.618
C13 -1.856 -0.693 0.658
H14 3.919 -1.869 -0.947
H15 3.618 -1.291 -2.598
H16 3.041 -2.888 -2.079
H17 1.847 0.098 -2.784
H18 -0.560 -0.395 -1.334
H19 -1.341 1.646 -2.564
H20 1.040 2.115 -0.580
H21 0.131 2.071 1.503
H22 -2.831 1.742 1.472
H23 -2.902 0.586 2.807
H24 -1.779 1.948 2.876
H25 -1.024 -1.017 3.215
H26 0.133 0.315 3.287
H27 0.399 -1.024 2.157
H28 -2.404 -0.223 -0.160
H29 -1.143 -1.412 0.261
H30 -2.580 -1.241 1.264

SMILES: CC(=O)N[C@H](C=O)/C=C\C(C)(C)C

---

Positions:
C1 1.314 3.156 2.008
C2 1.159 1.926 1.160
C3 1.110 0.658 1.746
C4 0.988 -0.485 0.969
C5 0.912 -0.396 -0.423
C6 0.754 -1.649 -1.246
C7 -0.537 -2.373 -0.907
O8 -0.526 -3.509 -0.470
C9 -1.779 -1.612 -1.127
C10 -2.962 -2.186 -0.877
O11 -4.172 -1.623 -1.035
C12 0.955 0.864 -1.009
C13 1.077 2.010 -0.226
H14 1.074 4.055 1.443
H15 0.662 3.117 2.880
H16 2.339 3.253 2.368
H17 1.167 0.568 2.823
H18 0.947 -1.457 1.444
H19 1.571 -2.346 -1.072
H20 0.739 -1.390 -2.307
H21 -1.712 -0.591 -1.485
H22 -3.022 -3.202 -0.511
H23 -4.065 -0.723 -1.357
H24 0.897 0.954 -2.086
H25 1.110 2.981 -0.703

SMILES: Cc1ccc(CC(=O)/C=C/O)cc1

---

Positions:
C1 -0.212 -2.591 1.995
S2 -0.503 -0.948 2.664
O3 -1.729 -0.428 1.989
C4 0.947 -0.179 1.986
C5 1.047 0.556 0.875
C6 0.002 0.822 -0.183
O7 -0.787 -0.323 -0.467
C8 0.666 1.275 -1.476
C9 -0.337 1.528 -2.592
O10 -0.848 0.336 -3.148
H11 -1.037 -3.215 2.331
H12 0.730 -2.968 2.389
H13 -0.184 -2.519 0.910
H14 1.796 -0.291 2.649
H15 2.014 1.020 0.704
H16 -0.650 1.628 0.173
H17 -1.384 -0.434 0.297
H18 1.378 0.516 -1.806
H19 1.224 2.193 -1.273
H20 0.146 2.065 -3.407
H21 -1.149 2.162 -2.213
H22 -1.130 -0.201 -2.398

SMILES: C[S@](=O)/C=C\[C@H](O)CCO

---

Positions:
N1 -5.092 -4.127 2.877
C2 -4.205 -3.404 2.702
C3 -3.104 -2.510 2.482
C4 -3.343 -1.163 2.204
C5 -2.273 -0.308 1.990
C6 -0.957 -0.772 2.047
C7 0.187 0.158 1.757
C8 0.411 0.346 0.255
N9 0.758 -0.939 -0.342
C10 1.550 1.335 0.011
C11 1.764 1.611 -1.452
C12 2.770 0.962 -2.167
C13 2.932 1.185 -3.532
C14 2.087 2.062 -4.199
C15 1.079 2.717 -3.496
C16 0.921 2.491 -2.135
C17 -0.734 -2.120 2.328
C18 -1.795 -2.989 2.546
H19 -4.359 -0.798 2.159
H20 -2.461 0.736 1.777
H21 1.107 -0.235 2.192
H22 -0.012 1.134 2.204
H23 -0.507 0.774 -0.174
H24 -0.013 -1.590 -0.251
H25 0.930 -0.824 -1.333
H26 1.318 2.267 0.531
H27 2.459 0.922 0.451
H28 3.430 0.278 -1.649
H29 3.718 0.675 -4.069
H30 2.212 2.238 -5.259
H31 0.421 3.405 -4.007
H32 0.139 3.006 -1.591
H33 0.281 -2.491 2.376
H34 -1.617 -4.031 2.765

SMILES: N#Cc1ccc(C[C@H](N)Cc2ccccc2)cc1

---

Positions:
C1 2.217 -0.620 0.150
C2 1.141 -0.308 1.186
C3 1.583 -0.821 2.554
C4 0.901 1.197 1.251
C5 -0.161 -1.036 0.828
N6 -0.722 -0.650 -0.450
C7 -1.768 0.189 -0.548
O8 -2.349 0.715 0.381
C9 -2.256 0.408 -1.993
N10 -1.274 0.006 -2.991
C11 -2.708 1.802 -2.148
N12 -3.009 2.897 -2.363
H13 2.401 -1.694 0.083
H14 1.932 -0.257 -0.839
H15 3.155 -0.135 0.420
H16 2.516 -0.345 2.856
H17 1.745 -1.900 2.537
H18 0.832 -0.601 3.314
H19 1.814 1.711 1.551
H20 0.597 1.589 0.280
H21 0.114 1.437 1.966
H22 -0.917 -0.824 1.582
H23 0.019 -2.113 0.814
H24 -0.361 -1.014 -1.316
H25 -3.133 -0.234 -2.098
H26 -1.722 -0.143 -3.885
H27 -0.590 0.740 -3.125

SMILES: CC(C)(C)CNC(=O)[C@H](N)C#N

---

Positions:
N1 3.525 0.082 -1.528
C2 2.500 0.436 -1.127
C3 1.201 0.878 -0.630
C4 0.246 -0.248 -0.294
C5 0.531 -1.512 -0.666
C6 -0.300 -2.706 -0.440
O7 -1.345 -2.760 0.176
C8 -0.983 0.139 0.422
C9 -0.896 0.990 1.675
C10 -1.484 1.565 0.430
H11 0.748 1.518 -1.388
H12 1.370 1.505 0.246
H13 1.457 -1.706 -1.192
H14 0.113 -3.623 -0.892
H15 -1.734 -0.631 0.453
H16 0.078 1.341 1.983
H17 -1.555 0.717 2.484
H18 -2.554 1.696 0.381
H19 -0.916 2.320 -0.093

SMILES: N#CC/C(=C/C=O)C1CC1